## Enthalpies of homolysis (computed, gas phase, 298.15 K, some bonds left out, ±1.8 kJ/mol)

### ClN1C=CCC1

bond,radicals formed,enthalpy of homolysis (kJ/mol)
C-H,ClN1[C]=CCC1 + [H],490.3
C-H,ClN1C=[C]CC1 + [H],486.2
Cl-N,[Cl] + C1=C[N]CC1,172.2

### CC(C)CS(C)=O

bond,radicals formed,enthalpy of homolysis (kJ/mol)
C-H,[CH2]S(=O)CC(C)C + [H],426.8
C-H,[CH2]C(C)CS(C)=O + [H],426.4
C-H,CC(C)[CH]S(C)=O + [H],413.0
C-H,C[C](C)CS(C)=O + [H],397.3
C-C,C[CH]C + [CH2]S(C)=O,369.8
C-C,[CH3] + C[CH]CS(C)=O,363.6
C-S,[CH2]C(C)C + C[S]=O,228.9
C-S,CC(C)C[S]=O + [CH3],227.3